## Reaction energies, computed (isolated molecules, 298.15 K, ±0.6 kcal/mol)

reaction	type	reaction enthalpy (kcal/mol)	Gibbs energy of reaction (kcal/mol)
CC(O)C(=O)OCCl = C=CC(=O)OCCl + O (water)	reverse of the addition of water to the C=C bond	11.5	0.4
O=C(CCBr)OCCl = C=CC(=O)OCCl + Br (hydrogen bromide)	reverse of the addition of hydrogen bromide to the C=C bond	15.9	5.6
C=CC(=O)OCO + Cl (hydrogen chloride) = C=CC(=O)OCCl + O (water)	reverse of the exchange of chlorine for hydroxyl	2.7	1.6
C=C (ethylene) + CC(=O)OCCl = C=CC(=O)OCCl + C (methane)	reverse of the exchange of groups with methane	-6.0	-4.2
O=C(CCCl)OCCl = C=CC(=O)OCCl + Cl (hydrogen chloride)	reverse of the addition of hydrogen chloride to the C=C bond	13.9	3.2
O=C(CCO)OCCl = C=CC(=O)OCCl + O (water)	reverse of the addition of water to the C=C bond	10.4	-0.9
O=C(OCCl)C1CC=CCC1 = C=CC(=O)OCCl + C=CC=C (1,3-butadiene)	reverse of the Diels-Alder reaction with 1,3-butadiene	39.5	24.8
O=C(OCCl)C(Br)CBr = C=CC(=O)OCCl + BrBr (bromine)	reverse of the addition of bromine to the C=C bond	23.7	12.1
O=C(CCO)OCF = C=CC(=O)OCF + O (water)	reverse of the addition of water to the C=C bond	10.4	-0.9
C=CC (propene) + O=COCF = C=CC(=O)OCF + C (methane)	reverse of the exchange of groups with methane	-9.6	-7.7
CCC(=O)OCF = C=CC(=O)OCF + [H][H] (hydrogen)	reverse of the hydrogenation of the C=C bond	31.0	22.7
O=C(OCF)C1CC=CCC1 = C=CC(=O)OCF + C=CC=C (1,3-butadiene)	reverse of the Diels-Alder reaction with 1,3-butadiene	39.4	24.9
C=C (ethylene) + CC(=O)OCF = C=CC(=O)OCF + C (methane)	reverse of the exchange of groups with methane	-4.4	-2.9
C=CC(=O)O (acrylic acid) + OCF = C=CC(=O)OCF + O (water)	reverse of the hydrolysis of the C(=O)-O bond	0.2	1.3
CC(Br)C(=O)OCF = C=CC(=O)OCF + Br (hydrogen bromide)	reverse of the addition of hydrogen bromide to the C=C bond	15.1	4.5
C=CC(=O)OC(F)Cl + Cl (hydrogen chloride) = C=CC(=O)OCF + ClCl (chlorine)	reverse of the chlorination of a saturated carbon	28.5	28.0
CC(O)C(=O)OCO = C=CC(=O)OCO + O (water)	reverse of the addition of water to the C=C bond	11.6	0.6
C=C (ethylene) + CC(=O)OCO = C=CC(=O)OCO + C (methane)	reverse of the exchange of groups with methane	-4.6	-3.0
O=C(OCO)C1CC=CCC1 = C=CC(=O)OCO + C=CC=C (1,3-butadiene)	reverse of the Diels-Alder reaction with 1,3-butadiene	39.2	24.7
O=C(CCBr)OCO = C=CC(=O)OCO + Br (hydrogen bromide)	reverse of the addition of hydrogen bromide to the C=C bond	15.9	5.8
O=C(OCO)C(Br)CBr = C=CC(=O)OCO + BrBr (bromine)	reverse of the addition of bromine to the C=C bond	24.5	13.4
C=CC (propene) + O=COCO = C=CC(=O)OCO + C (methane)	reverse of the exchange of groups with methane	-9.7	-7.6
CC(Br)C(=O)OCO = C=CC(=O)OCO + Br (hydrogen bromide)	reverse of the addition of hydrogen bromide to the C=C bond	15.1	4.6
C=CC(=O)O (acrylic acid) + OCO = C=CC(=O)OCO + O (water)	reverse of the hydrolysis of the C(=O)-O bond	-3.6	-2.3
C=CC (propene) + COCOC=O = C=CC(=O)OCOC + C (methane)	reverse of the exchange of groups with methane	-9.4	-7.0
COCOC(=O)CCCl = C=CC(=O)OCOC + Cl (hydrogen chloride)	reverse of the addition of hydrogen chloride to the C=C bond	14.4	4.2
COCOC(=O)CCO = C=CC(=O)OCOC + O (water)	reverse of the addition of water to the C=C bond	10.9	-0.2
C=C (ethylene) + COCOC(C)=O = C=CC(=O)OCOC + C (methane)	reverse of the exchange of groups with methane	-4.7	-2.7
CCC(=O)OCOC = C=CC(=O)OCOC + [H][H] (hydrogen)	reverse of the hydrogenation of the C=C bond	31.0	22.9
COCOC(=O)C(Br)CBr = C=CC(=O)OCOC + BrBr (bromine)	reverse of the addition of bromine to the C=C bond	25.0	14.0
COCOC(=O)C1CC=CCC1 = C=CC(=O)OCOC + C=CC=C (1,3-butadiene)	reverse of the Diels-Alder reaction with 1,3-butadiene	39.2	24.9
COCOC(=O)CCBr = C=CC(=O)OCOC + Br (hydrogen bromide)	reverse of the addition of hydrogen bromide to the C=C bond	16.1	5.7
CCC(=O)OCSC = C=CC(=O)OCSC + [H][H] (hydrogen)	reverse of the hydrogenation of the C=C bond	31.2	22.7
CSCOC(=O)CCO = C=CC(=O)OCSC + O (water)	reverse of the addition of water to the C=C bond	10.5	-0.9
CSCOC(=O)C(C)Br = C=CC(=O)OCSC + Br (hydrogen bromide)	reverse of the addition of hydrogen bromide to the C=C bond	15.8	4.8
CSCOC(=O)C1CC=CCC1 = C=CC(=O)OCSC + C=CC=C (1,3-butadiene)	reverse of the Diels-Alder reaction with 1,3-butadiene	39.3	24.6
CSCOC(=O)CCBr = C=CC(=O)OCSC + Br (hydrogen bromide)	reverse of the addition of hydrogen bromide to the C=C bond	16.6	5.5
C=CC(=O)OCS(C)=O + O (water) = C=CC(=O)OCSC + OO (hydrogen peroxide)	reverse of the oxidation of the sulfur atom with hydrogen peroxide	49.6	47.6
C=C (ethylene) + CSCOC(C)=O = C=CC(=O)OCSC + C (methane)	reverse of the exchange of groups with methane	-4.1	-2.8
C=CC (propene) + CSCOC=O = C=CC(=O)OCSC + C (methane)	reverse of the exchange of groups with methane	-9.4	-7.4
CCCC=CC(=O)OC = C=CCC=CC(=O)OC + [H][H] (hydrogen)	reverse of the hydrogenation of the C=C bond	30.6	22.1
COC(=O)C=CCC(Br)CBr = C=CCC=CC(=O)OC + BrBr (bromine)	reverse of the addition of bromine to the C=C bond	29.3	17.5
COC(=O)C=CCC1CC=CCC1 = C=CCC=CC(=O)OC + C=CC=C (1,3-butadiene)	reverse of the Diels-Alder reaction with 1,3-butadiene	40.4	25.3
C=CC(Cl)C=CC(=O)OC + Cl (hydrogen chloride) = C=CCC=CC(=O)OC + ClCl (chlorine)	reverse of the chlorination of a saturated carbon	28.4	27.8
C=CCC1CC=CCC1C(=O)OC = C=CCC=CC(=O)OC + C=CC=C (1,3-butadiene)	reverse of the Diels-Alder reaction with 1,3-butadiene	38.4	23.4
C=CCCCC(=O)OC = C=CCC=CC(=O)OC + [H][H] (hydrogen)	reverse of the hydrogenation of the C=C bond	27.9	18.9
C=C (ethylene) + CCC=CC(=O)OC = C=CCC=CC(=O)OC + C (methane)	reverse of the exchange of groups with methane	-4.6	-3.9
C=CC(=O)OC + C=CCC (1-butene) = C=CCC=CC(=O)OC + C (methane)	reverse of the exchange of groups with methane	-5.7	-3.8